Calculated interaction energies (isolated molecules, molecules kept rigid in the shapes that they have in contact, zero with the same shapes far apart, machine-learned potential, ±0.4 kJ/mol):

O/C(=C/Cl)CBr and CC(=O)O, H···O:

distance (Å): interaction energy (kJ/mol)
- 1.38: -17.9
- 1.58: -48.7
- 1.78: -55.3
- 1.98: -51.8
- 2.18: -44.5
- 2.48: -33.0
- 2.78: -23.5
- 3.28: -13.1
- 3.78: -7.6
- 4.78: -2.9
- 5.78: -1.3
- 7.78: -0.5

C[N+](=O)[O-] and [H][H], N···H:

- 2.41: -0.8
- 2.61: -3.4
- 2.81: -4.0
- 3.01: -3.7
- 3.21: -3.1
- 3.51: -2.3
- 3.81: -1.6
- 4.31: -0.9
- 4.81: -0.5
- 5.81: -0.2
- 6.81: -0.1
- 8.81: 0.0

O=CCOC=O and CC(C)=O, C···O:

- 2.48: -20.8
- 2.68: -32.7
- 2.88: -35.5
- 3.08: -33.9
- 3.28: -30.6
- 3.58: -24.8
- 3.88: -19.6
- 4.38: -13.0
- 4.88: -8.8
- 5.88: -4.3
- 6.88: -2.4
- 8.88: -1.0

NC(N)=O and O=CC=O, O···C:

- 2.26: -20.9
- 2.46: -34.3
- 2.66: -37.4
- 2.86: -35.5
- 3.06: -31.5
- 3.36: -24.8
- 3.66: -18.9
- 4.16: -11.9
- 4.66: -7.6
- 5.66: -3.4
- 6.66: -1.7
- 8.66: -0.7